Calculated positions (Å) and forces (eV/Å, ±0.009), distorted molecules. Atoms in the order of the SMILES, hydrogens last

# CC#CC[C@H](CN)CCl

Energy above the relaxed shape: 1.33 eV

21
positions, forces
C -2.87 1.20 -2.62 -0.51 0.45 -2.40
C -1.76 1.15 -1.74 -5.28 0.32 -4.11
C -0.91 1.11 -0.98 8.64 -0.43 6.77
C 0.32 1.05 -0.04 -0.02 -1.18 -3.12
C 0.37 -0.25 0.76 0.36 0.07 -0.29
C 1.43 -0.24 1.88 1.64 4.84 -2.26
N 1.62 -1.41 2.57 -2.52 -0.65 0.66
C 0.43 -1.45 -0.17 3.40 -0.22 4.14
Cl 2.04 -1.53 -0.96 0.01 -0.05 -0.24
H -3.25 2.23 -2.74 0.16 -0.49 0.14
H -2.51 0.88 -3.64 -0.64 0.22 0.84
H -3.67 0.57 -2.30 -0.24 -0.20 0.02
H 1.30 1.21 -0.63 -1.55 -0.48 0.57
H 0.28 1.88 0.57 -0.25 1.79 1.63
H -0.56 -0.31 1.29 -0.94 -0.33 0.26
H 1.17 0.63 2.54 0.06 -1.08 -0.34
H 2.43 0.17 1.38 -1.57 -0.71 0.60
H 2.04 -1.29 3.42 1.06 0.14 1.91
H 2.05 -2.08 2.03 1.40 -2.04 -1.29
H 0.38 -2.34 0.45 -0.21 -0.02 -0.37
H -0.27 -1.42 -0.87 -2.99 0.05 -3.11

# CC(C)[C@H](O)/C=C\OC(F)(F)F

Energy above the relaxed shape: 1.09 eV

23
positions, forces
C 1.75 0.07 2.33 1.31 -1.42 -0.10
C 0.54 0.25 1.52 -3.06 7.63 3.17
C -0.57 -0.67 1.77 -0.17 -1.95 -0.43
C 0.74 0.69 0.12 0.76 -1.08 -1.42
O 1.74 1.71 0.05 -0.15 -0.12 0.33
C -0.48 1.14 -0.62 -0.07 -0.05 0.30
C -1.08 0.49 -1.60 0.03 -0.06 -0.04
O -0.59 -0.74 -2.03 -0.02 0.03 0.03
C -1.31 -1.36 -2.99 0.02 -0.03 -0.03
F -2.55 -1.63 -2.58 -0.02 0.01 0.01
F -0.70 -2.49 -3.29 -0.01 0.01 0.01
F -1.41 -0.62 -4.09 0.00 0.01 0.00
H 1.55 -0.10 3.39 -0.22 0.02 -0.14
H 2.17 -0.85 1.92 0.74 -0.28 0.37
H 2.50 0.86 2.23 -0.23 0.03 -0.17
H 0.07 1.37 2.01 1.04 -2.43 -1.11
H -0.21 -1.61 1.34 -0.55 -0.66 0.08
H -1.52 -0.42 1.28 0.22 0.18 -0.07
H -0.77 -0.84 2.82 0.20 0.15 -0.04
H 1.12 -0.24 -0.32 0.19 0.07 -0.82
H 1.91 1.89 -0.88 -0.05 -0.07 0.03
H -0.90 2.09 -0.33 0.01 0.01 0.04
H -1.95 0.85 -2.13 0.03 0.01 0.01